Computed bond dissociation enthalpies of CSC1COC(F)C1 (gas phase, 298.15 K, ±0.5 kcal/mol)

| bond | radicals formed | bond dissociation enthalpy (kcal/mol) |
| --- | --- | --- |
| C-S | methyl radical, [CH3] + FC1CC([S])CO1 | 74.2 |
| C-S | C[S] + FC1C[CH]CO1 | 70.6 |
| C-F | CSC1C[CH]OC1 + fluorine atom, [F] | 117.5 |
| C-H | [CH2]SC1COC(F)C1 + hydrogen atom, [H] | 94.0 |
| C-H | CS[C]1COC(F)C1 + hydrogen atom, [H] | 92.1 |
| C-H | CSC1[CH]OC(F)C1 + hydrogen atom, [H] | 95.5 |
| C-H | CSC1CO[C](F)C1 + hydrogen atom, [H] | 100.5 |
| C-H | CSC1[CH]C(F)OC1 + hydrogen atom, [H] | 98.8 |